Calculated bond strengths (isolated molecules, 298.15 K, ±2 kJ/mol):

**O=[N+]([O-])CCCCCc1ccccc1**

{"bond": "C-C", "radicals_formed": "[CH2][N+](=O)[O-] + [CH2]CCCc1ccccc1", "bond_dissociation_enthalpy_kj_per_mol": 381.4}
{"bond": "C-C", "radicals_formed": "[CH2]C[N+](=O)[O-] + [CH2]CCc1ccccc1", "bond_dissociation_enthalpy_kj_per_mol": 382.1}
{"bond": "C-C", "radicals_formed": "[CH2]CC[N+](=O)[O-] + [CH2]Cc1ccccc1", "bond_dissociation_enthalpy_kj_per_mol": 378.9}
{"bond": "C-C", "radicals_formed": "[CH2]CCC[N+](=O)[O-] + [CH2]c1ccccc1", "bond_dissociation_enthalpy_kj_per_mol": 325.3}
{"bond": "C-C", "radicals_formed": "[CH2]CCCC[N+](=O)[O-] + [c]1ccccc1", "bond_dissociation_enthalpy_kj_per_mol": 433.3}
{"bond": "C-H", "radicals_formed": "O=[N+]([O-])[CH]CCCCc1ccccc1 + [H]", "bond_dissociation_enthalpy_kj_per_mol": 405.5}
{"bond": "C-H", "radicals_formed": "O=[N+]([O-])C[CH]CCCc1ccccc1 + [H]", "bond_dissociation_enthalpy_kj_per_mol": 412.6}
{"bond": "C-H", "radicals_formed": "O=[N+]([O-])CC[CH]CCc1ccccc1 + [H]", "bond_dissociation_enthalpy_kj_per_mol": 411.6}
{"bond": "C-H", "radicals_formed": "O=[N+]([O-])CCC[CH]Cc1ccccc1 + [H]", "bond_dissociation_enthalpy_kj_per_mol": 416.0}
{"bond": "C-H", "radicals_formed": "O=[N+]([O-])CCCC[CH]c1ccccc1 + [H]", "bond_dissociation_enthalpy_kj_per_mol": 370.4}
{"bond": "C-H", "radicals_formed": "O=[N+]([O-])CCCCCc1[c]cccc1 + [H]", "bond_dissociation_enthalpy_kj_per_mol": 470.2}
{"bond": "C-H", "radicals_formed": "O=[N+]([O-])CCCCCc1c[c]ccc1 + [H]", "bond_dissociation_enthalpy_kj_per_mol": 472.1}
{"bond": "C-H", "radicals_formed": "O=[N+]([O-])CCCCCc1cc[c]cc1 + [H]", "bond_dissociation_enthalpy_kj_per_mol": 472.2}
{"bond": "C-N", "radicals_formed": "O=[N+][O-] + [CH2]CCCCc1ccccc1", "bond_dissociation_enthalpy_kj_per_mol": 262.8}

**O=[N+]([O-])CCCCCl**

{"bond": "C-C", "radicals_formed": "[CH2][N+](=O)[O-] + [CH2]CCCl", "bond_dissociation_enthalpy_kj_per_mol": 382.7}
{"bond": "C-C", "radicals_formed": "[CH2]C[N+](=O)[O-] + [CH2]CCl", "bond_dissociation_enthalpy_kj_per_mol": 381.2}
{"bond": "C-C", "radicals_formed": "[CH2]CC[N+](=O)[O-] + [CH2]Cl", "bond_dissociation_enthalpy_kj_per_mol": 374.2}
{"bond": "C-Cl", "radicals_formed": "[CH2]CCC[N+](=O)[O-] + [Cl]", "bond_dissociation_enthalpy_kj_per_mol": 357.1}
{"bond": "C-H", "radicals_formed": "O=[N+]([O-])[CH]CCCCl + [H]", "bond_dissociation_enthalpy_kj_per_mol": 405.7}
{"bond": "C-H", "radicals_formed": "O=[N+]([O-])C[CH]CCCl + [H]", "bond_dissociation_enthalpy_kj_per_mol": 417.5}
{"bond": "C-H", "radicals_formed": "O=[N+]([O-])CC[CH]CCl + [H]", "bond_dissociation_enthalpy_kj_per_mol": 414.1}
{"bond": "C-H", "radicals_formed": "O=[N+]([O-])CCC[CH]Cl + [H]", "bond_dissociation_enthalpy_kj_per_mol": 408.3}
{"bond": "C-N", "radicals_formed": "O=[N+][O-] + [CH2]CCCCl", "bond_dissociation_enthalpy_kj_per_mol": 261.4}

**OCCCCCC(F)(F)F**

{"bond": "C-O", "radicals_formed": "[OH] + [CH2]CCCCC(F)(F)F", "bond_dissociation_enthalpy_kj_per_mol": 394.3}
{"bond": "C-C", "radicals_formed": "[CH2]O + [CH2]CCCC(F)(F)F", "bond_dissociation_enthalpy_kj_per_mol": 361.7}
{"bond": "C-C", "radicals_formed": "[CH2]CO + [CH2]CCC(F)(F)F", "bond_dissociation_enthalpy_kj_per_mol": 375.2}
{"bond": "C-C", "radicals_formed": "[CH2]CCO + [CH2]CC(F)(F)F", "bond_dissociation_enthalpy_kj_per_mol": 377.9}
{"bond": "C-C", "radicals_formed": "[CH2]CCCO + [CH2]C(F)(F)F", "bond_dissociation_enthalpy_kj_per_mol": 390.8}
{"bond": "C-C", "radicals_formed": "[CH2]CCCCO + F[C](F)F", "bond_dissociation_enthalpy_kj_per_mol": 427.1}
{"bond": "C-F", "radicals_formed": "OCCCCC[C](F)F + [F]", "bond_dissociation_enthalpy_kj_per_mol": 535.3}
{"bond": "O-H", "radicals_formed": "[O]CCCCCC(F)(F)F + [H]", "bond_dissociation_enthalpy_kj_per_mol": 438.2}
{"bond": "C-H", "radicals_formed": "O[CH]CCCCC(F)(F)F + [H]", "bond_dissociation_enthalpy_kj_per_mol": 397.7}
{"bond": "C-H", "radicals_formed": "OC[CH]CCCC(F)(F)F + [H]", "bond_dissociation_enthalpy_kj_per_mol": 419.3}
{"bond": "C-H", "radicals_formed": "OCC[CH]CCC(F)(F)F + [H]", "bond_dissociation_enthalpy_kj_per_mol": 415.6}
{"bond": "C-H", "radicals_formed": "OCCC[CH]CC(F)(F)F + [H]", "bond_dissociation_enthalpy_kj_per_mol": 418.2}
{"bond": "C-H", "radicals_formed": "OCCCC[CH]C(F)(F)F + [H]", "bond_dissociation_enthalpy_kj_per_mol": 426.8}

**OCCCCCCO**

{"bond": "C-O", "radicals_formed": "[OH] + [CH2]CCCCCO", "bond_dissociation_enthalpy_kj_per_mol": 392.8}
{"bond": "C-C", "radicals_formed": "[CH2]O + [CH2]CCCCO", "bond_dissociation_enthalpy_kj_per_mol": 360.1}
{"bond": "C-C", "radicals_formed": "[CH2]CO + [CH2]CCCO", "bond_dissociation_enthalpy_kj_per_mol": 372.5}
{"bond": "C-C", "radicals_formed": "[CH2]CCO + [CH2]CCO", "bond_dissociation_enthalpy_kj_per_mol": 371.5}
{"bond": "O-H", "radicals_formed": "[O]CCCCCCO + [H]", "bond_dissociation_enthalpy_kj_per_mol": 438.5}
{"bond": "C-H", "radicals_formed": "O[CH]CCCCCO + [H]", "bond_dissociation_enthalpy_kj_per_mol": 390.1}
{"bond": "C-H", "radicals_formed": "OC[CH]CCCCO + [H]", "bond_dissociation_enthalpy_kj_per_mol": 410.9}
{"bond": "C-H", "radicals_formed": "OCC[CH]CCCO + [H]", "bond_dissociation_enthalpy_kj_per_mol": 398.9}